Geometry, computed (gas phase, Å, at the energy minimum)

12
C3H6ClNO
C 0.0220 0.4987 0.5493
H -0.6364 1.0498 1.2144
H -0.1030 -1.3534 1.5941
H 0.3291 0.8378 -2.0443
O -1.8356 -0.6638 -0.3100
C 0.6745 -0.6634 1.2737
H 1.3623 -1.1838 0.6098
H -1.0251 -0.1001 -2.6053
C -0.8456 -0.0170 -0.5939
Cl 1.2775 1.6728 0.0282
N -0.4443 0.2291 -1.8565
H 1.2248 -0.3067 2.1404
SMILES: C[C@@H](Cl)C(N)=O